Conformers, calculated (isolated molecules, atoms numbered as in the SMILES, hydrogens last, machine-learned potential, ±0.004 eV)

**CN(/C=C\C(C)(C)C)Cc1ccc([N+](=O)[O-])cc1**

conformer	shape	energy above the lowest (eV)
1	C1-N2-C3-C4 -120°; C3-C4-C5-C6 -105°; C1-N2-C9-C10 169°; N2-C9-C10-C11 -75°; C12-C13-N14-O15 3°	0.000
2	C1-N2-C3-C4 159°; C3-C4-C5-C6 -138°; C1-N2-C9-C10 -73°; N2-C9-C10-C11 160°; C12-C13-N14-O15 2°	0.023
3	C1-N2-C3-C4 85°; C3-C4-C5-C6 -104°; C1-N2-C9-C10 -169°; N2-C9-C10-C11 53°; C12-C13-N14-O15 0°	0.024
4	C1-N2-C3-C4 -87°; C3-C4-C5-C6 -139°; C1-N2-C9-C10 69°; N2-C9-C10-C11 -135°; C12-C13-N14-O15 -180°	0.033

**CN(/C=C\C(F)(F)F)CC(F)(F)F**

conformer	shape	energy above the lowest (eV)
1	C1-N2-C3-C4 3°; C3-C4-C5-F6 -75°; C1-N2-C9-C10 -82°; N2-C9-C10-F11 60°	0.000
2	C1-N2-C3-C4 -4°; C3-C4-C5-F6 -171°; C1-N2-C9-C10 -87°; N2-C9-C10-F11 180°	0.032
3	C1-N2-C3-C4 176°; C3-C4-C5-F6 176°; C1-N2-C9-C10 -71°; N2-C9-C10-F11 -170°	0.074
4	C1-N2-C3-C4 -156°; C3-C4-C5-F6 -79°; C1-N2-C9-C10 -55°; N2-C9-C10-F11 -168°	0.117

**CN(/C=C/C(F)(F)F)CC(N)=O**

conformer	shape	energy above the lowest (eV)
1	C1-N2-C3-C4 2°; C3-C4-C5-F6 123°; C1-N2-C9-C10 71°; N2-C9-C10-N11 21°; C9-C10-N11-H20 7°	0.000
2	C1-N2-C3-C4 9°; C3-C4-C5-F6 -116°; C1-N2-C9-C10 -76°; N2-C9-C10-N11 -22°; C9-C10-N11-H20 -2°	0.008
3	C1-N2-C3-C4 -154°; C3-C4-C5-F6 -4°; C1-N2-C9-C10 -141°; N2-C9-C10-N11 26°; C9-C10-N11-H20 -174°	0.013
4	C1-N2-C3-C4 -159°; C3-C4-C5-F6 -125°; C1-N2-C9-C10 81°; N2-C9-C10-N11 159°; C9-C10-N11-H20 -178°	0.076

**CN(/C=C\C(F)(F)F)CC(N)=O**

conformer	shape	energy above the lowest (eV)
1	C1-N2-C3-C4 14°; C3-C4-C5-F6 158°; C1-N2-C9-C10 -81°; N2-C9-C10-N11 -12°; C9-C10-N11-H20 -177°	0.000
2	C1-N2-C3-C4 -11°; C3-C4-C5-F6 -64°; C1-N2-C9-C10 77°; N2-C9-C10-N11 20°; C9-C10-N11-H20 177°	0.037
3	C1-N2-C3-C4 170°; C3-C4-C5-F6 -61°; C1-N2-C9-C10 -77°; N2-C9-C10-N11 -173°; C9-C10-N11-H20 172°	0.048
4	C1-N2-C3-C4 179°; C3-C4-C5-F6 39°; C1-N2-C9-C10 85°; N2-C9-C10-N11 11°; C9-C10-N11-H20 18°	0.052

**CN(/C=C/C(F)(F)F)CC1CC1**

conformer	shape	energy above the lowest (eV)
1	C1-N2-C3-C4 -7°; C3-C4-C5-F6 116°; C1-N2-C9-C10 -68°; N2-C9-C10-C11 89°	0.000
2	C1-N2-C3-C4 -7°; C3-C4-C5-F6 115°; C1-N2-C9-C10 -69°; N2-C9-C10-C11 -82°	0.003
3	C1-N2-C3-C4 159°; C3-C4-C5-F6 -115°; C1-N2-C9-C10 -75°; N2-C9-C10-C11 89°	0.032
4	C1-N2-C3-C4 -3°; C3-C4-C5-F6 -121°; C1-N2-C9-C10 90°; N2-C9-C10-C11 -32°	0.057

**CN(/C=C/C(F)(F)F)CCC#N**

conformer	shape	energy above the lowest (eV)
1	C1-N2-C3-C4 -4°; C3-C4-C5-F6 -6°; C1-N2-C9-C10 -80°; N2-C9-C10-C11 66°	0.000
2	C1-N2-C3-C4 -7°; C3-C4-C5-F6 116°; C1-N2-C9-C10 -71°; N2-C9-C10-C11 179°	0.008
3	C1-N2-C3-C4 172°; C3-C4-C5-F6 -119°; C1-N2-C9-C10 -93°; N2-C9-C10-C11 66°	0.014
4	C1-N2-C3-C4 -6°; C3-C4-C5-F6 -3°; C1-N2-C9-C10 -66°; N2-C9-C10-C11 -64°	0.038
5	C1-N2-C3-C4 -168°; C3-C4-C5-F6 -5°; C1-N2-C9-C10 -114°; N2-C9-C10-C11 -178°	0.056